Reaction enthalpies from bond strengths, computed (gas phase, 298.15 K, bond dissociation enthalpies in kJ/mol, ±2 kJ/mol):

CC1([Si](C)(C)C)CC1 + O (water) -> CO (methanol) + C[Si](C)(C)C1CC1 (trimethylsilylcyclopropane)
Broken: C-C in CC1([Si](C)(C)C)CC1 383.1, O-H in O (water) 496.4
Formed: C-O in CO (methanol) 384.1, C-H in C[Si](C)(C)C1CC1 (trimethylsilylcyclopropane) 427.2
ΔH = 879.5 - 811.3 = 68.2 kJ/mol

CCCC (butane) + [H][H] (hydrogen) -> 2 CC (ethane)
Broken: C-C in CCCC (butane) 368.4, H-H in [H][H] (hydrogen) 435.4
Formed: C-H in CC (ethane) 422.8, C-H in CC (ethane) 422.8
ΔH = 803.8 - 845.6 = -41.8 kJ/mol

NNc1c[nH]nn1 + C (methane) -> CNN + c1c[nH]nn1
Broken: N-C in NNc1c[nH]nn1 376.2, C-H in C (methane) 438.0
Formed: N-C in CNN 275.2, C-H in c1c[nH]nn1 501.9
ΔH = 814.2 - 777.1 = 37.1 kJ/mol

CCc1ccc(S)nn1 + Br (hydrogen bromide) -> CC(Br)c1ccc(S)nn1 + [H][H] (hydrogen)
Broken: C-H in CCc1ccc(S)nn1 367.1, Br-H in Br (hydrogen bromide) 364.7
Formed: C-Br in CC(Br)c1ccc(S)nn1 244.6, H-H in [H][H] (hydrogen) 435.4
ΔH = 731.8 - 680.0 = 51.8 kJ/mol

OC(CCl)Cc1ccccc1 + C (methane) -> CC(O)(CCl)Cc1ccccc1 + [H][H] (hydrogen)
Broken: C-H in OC(CCl)Cc1ccccc1 387.5, C-H in C (methane) 438.0
Formed: C-C in CC(O)(CCl)Cc1ccccc1 356.1, H-H in [H][H] (hydrogen) 435.4
ΔH = 825.5 - 791.5 = 34.0 kJ/mol

CC(=O)NC1CC(=O)N(C#N)C1 + CCl (chloromethane) -> CC#N (acetonitrile) + CC(=O)NC1CC(=O)N(Cl)C1
Broken: C-N in CC(=O)NC1CC(=O)N(C#N)C1 488.0, C-Cl in CCl (chloromethane) 349.7
Formed: C-C in CC#N (acetonitrile) 511.7, N-Cl in CC(=O)NC1CC(=O)N(Cl)C1 267.8
ΔH = 837.7 - 779.5 = 58.2 kJ/mol